## Computed tautomeric equilibria (gas phase, 298.15 K, ±1.4 kJ/mol)

| tautomer A | tautomer B | ΔH (A to B) (kJ/mol) | ΔG (A to B) (kJ/mol) |
| --- | --- | --- | --- |
| O=C1OCC1[SiH3] | OC1=C([SiH3])CO1 | 112.9 | 111.7 |
| O=CC1COC1=O | O=CC1=C(O)OC1 | 86.3 | 87.3 |
| O=CC1COC1=O | O=C1OCC1=CO | 21.4 | 23.0 |